## Acidities of NCc1scnc1NO (computed, isolated molecules, 298.15 K, from a machine-learned potential, ±2 kJ/mol)

{"ion_formed": "NCc1scnc1[N-]O", "atom": "N", "deprotonation_enthalpy_kj_per_mol": 1490}
{"ion_formed": "NCc1scnc1N[O-]", "atom": "O", "deprotonation_enthalpy_kj_per_mol": 1493}